## Computed conformers (isolated molecules, atoms numbered as in the SMILES, hydrogens last, ±0.4 kJ/mol)

### C#CCC(=O)Nc1cccc(CC)c1

conformer: shape | energy above the lowest (kJ/mol)
1: C2-C3-C4-O5 180°; C3-C4-N6-C7 180°; C4-N6-C7-C8 -178°; C10-C11-C12-C13 100° | 0.00
2: C2-C3-C4-O5 180°; C3-C4-N6-C7 -180°; C4-N6-C7-C8 179°; C10-C11-C12-C13 -89° | 0.04
3: C2-C3-C4-O5 179°; C3-C4-N6-C7 -179°; C4-N6-C7-C8 0°; C10-C11-C12-C13 -83° | 0.74
4: C2-C3-C4-O5 -179°; C3-C4-N6-C7 180°; C4-N6-C7-C8 2°; C10-C11-C12-C13 94° | 0.83
5: C2-C3-C4-O5 -180°; C3-C4-N6-C7 -180°; C4-N6-C7-C8 180°; C10-C11-C12-C13 7° | 3.56

### C#CCC(=O)Nc1cccc(CO)c1

1: C2-C3-C4-O5 -178°; C3-C4-N6-C7 180°; C4-N6-C7-C8 -1°; C10-C11-C12-O13 142°; C11-C12-O13-H24 -60° | 0.00
2: C2-C3-C4-O5 178°; C3-C4-N6-C7 -180°; C4-N6-C7-C8 178°; C10-C11-C12-O13 -45°; C11-C12-O13-H24 -58° | 0.55
3: C2-C3-C4-O5 -180°; C3-C4-N6-C7 180°; C4-N6-C7-C8 180°; C10-C11-C12-O13 -59°; C11-C12-O13-H24 -56° | 0.85
4: C2-C3-C4-O5 -179°; C3-C4-N6-C7 -180°; C4-N6-C7-C8 1°; C10-C11-C12-O13 -49°; C11-C12-O13-H24 -53° | 1.69
5: C2-C3-C4-O5 -179°; C3-C4-N6-C7 -180°; C4-N6-C7-C8 180°; C10-C11-C12-O13 -1°; C11-C12-O13-H24 -180° | 3.50